Calculated forces (±0.014 nN), one bond to hydrogen stretched or pressed. Atoms in the order of the SMILES, hydrogens last

molecule                            bond     relaxed length (pm)  length (pm)  force on H, away from its neighbour (nN)  energy above the relaxed shape (zJ)
C=CCc1ccc(CC(C)=O)o1                C1–H13   108.2                95.2         10.709                                    61
CC(=O)CC1(C)OCCO1                   C8–H20   109.2                131.0        -6.043                                    81
C=C/C=C(\C(=O)CCl)[C@H]1CO1         C10–H19  108.2                95.1         10.635                                    61
C=C[C@H](S/C=C/c1cccs1)[S@@](C)=O   C8–H21   108.0                95.0         10.792                                    62
COc1ccc(/C=C/[C@H](O)N(C)C)cc1      C13–H29  108.9                95.8         10.182                                    58
COC(=O)CC(=O)C[N+](=O)[O-]          C5–H16   108.9                141.5        -7.282                                    160
[N-]=[N+]=Nc1cccc(C[N+](=O)[O-])c1  C7–H16   108.1                95.2         10.659                                    61